Calculated heats of reaction (gas phase, 298.15 K, from a machine-learned potential, ±3 kJ/mol):

reaction,type,ΔH (kJ/mol),Gibbs energy of reaction (kJ/mol)
CC(C)(C)COC(=O)C(N)C(=O)O + ClCl → CC(C)(CCl)COC(=O)C(N)C(=O)O + Cl,chlorination of a saturated carbon,-118,-115
CC(C)(C)COC(=O)C(N)C(=O)O + O → CC(C)(C)CO + NC(C(=O)O)C(=O)O,hydrolysis of the C(=O)-O bond,14,9
CC(C)(C)COC(=O)C(N)C(=O)O + C → CC(N)C(=O)OCC(C)(C)C + O=CO,exchange of groups with methane,29,17
CC(C)(C)COC(=O)C(N)C(=O)O + CN → CNC(=O)C(N)C(=O)OCC(C)(C)C + O,condensation of the acid with methylamine,-38,-37
CC(C)(C)COC(=O)C(N)C(F)(F)F + C → CC(C)(C)COC(=O)CN + CC(F)(F)F,exchange of groups with methane,-4,-16
CC(C)(C)COC(=O)C(N)C(F)(F)F + C → CC(N)C(=O)OCC(C)(C)C + FC(F)F,exchange of groups with methane,20,9
CC(C)(C)COC(=O)C(N)C(F)(F)F + O → CC(C)(C)CO + NC(C(=O)O)C(F)(F)F,hydrolysis of the C(=O)-O bond,26,17
CC(C)(C)COC(=O)C(N)C(F)(F)F + ClCl → CC(C)(C)C(Cl)OC(=O)C(N)C(F)(F)F + Cl,chlorination of a saturated carbon,-124,-120
CC(C)(C)COC(=O)C(N)CO + ClCl → CC(C)(CCl)COC(=O)C(N)CO + Cl,chlorination of a saturated carbon,-111,-110
CC(C)(C)COC(=O)C(N)CO + ClCl → CC(C)(C)COC(=O)C(N)(Cl)CO + Cl,chlorination of a saturated carbon,-137,-133
CC(C)(C)COC(=O)C(N)CO → CC(C)(C)COC(=O)C(N)C=O + [H][H],loss of hydrogen from the alcohol,87,47
CC(C)(C)COC(=O)C(N)CO + C → CC(C)(C)COC=O + CC(N)CO,exchange of groups with methane,38,26
CC(C)(C)COC(=O)C(N)Cc1ccccc1 + ClCl → CC(C)(C)COC(=O)C(N)Cc1ccc(Cl)cc1 + Cl,chlorination of the aromatic ring,-126,-124
CC(C)(C)COC(=O)C(N)Cc1ccccc1 + ClCl → CC(C)(C)COC(=O)C(N)Cc1cccc(Cl)c1 + Cl,chlorination of the aromatic ring,-122,-117
CC(C)(C)COC(=O)C(N)Cc1ccccc1 + ClCl → CC(C)(C)COC(=O)C(N)(Cl)Cc1ccccc1 + Cl,chlorination of a saturated carbon,-136,-133
CC(C)(C)COC(=O)C(N)Cc1ccccc1 + ClCl → CC(C)(CCl)COC(=O)C(N)Cc1ccccc1 + Cl,chlorination of a saturated carbon,-118,-112
CC(C)(C)COC(=O)C(N)Cl + ClCl → CC(C)(C)COC(=O)C(N)(Cl)Cl + Cl,chlorination of a saturated carbon,-101,-99
CC(C)(C)COC(=O)C(N)Cl + ClCl → CC(C)(C)C(Cl)OC(=O)C(N)Cl + Cl,chlorination of a saturated carbon,-125,-122
CC(C)(C)COC(=O)C(N)Cl + C → CC(C)(C)C + COC(=O)C(N)Cl,exchange of groups with methane,24,19
CC(C)(C)COC(=O)C(N)Cl + O → CC(C)(C)COC(=O)C(N)O + Cl,exchange of chlorine for hydroxyl,10,12
CC(C)(C)COC(=O)C(N)F + C → CC(C)(C)C + COC(=O)C(N)F,exchange of groups with methane,23,19
CC(C)(C)COC(=O)C(N)F + O → CC(C)(C)CO + NC(F)C(=O)O,hydrolysis of the C(=O)-O bond,24,17
CC(C)(C)COC(=O)C(N)F + ClCl → CC(C)(C)COC(=O)C(N)(F)Cl + Cl,chlorination of a saturated carbon,-121,-117
CC(C)(C)COC(=O)C(N)F + ClCl → CC(C)(C)C(Cl)OC(=O)C(N)F + Cl,chlorination of a saturated carbon,-123,-119
CC(C)(C)COC(=O)C(N)N + C → CC(=O)OCC(C)(C)C + NCN,exchange of groups with methane,16,6
CC(C)(C)COC(=O)C(N)N + O → CC(C)(C)CO + NC(N)C(=O)O,hydrolysis of the C(=O)-O bond,16,12
CC(C)(C)COC(=O)C(N)N + ClCl → CC(C)(C)C(Cl)OC(=O)C(N)N + Cl,chlorination of a saturated carbon,-129,-125
CC(C)(C)COC(=O)C(N)N + ClCl → CC(C)(CCl)COC(=O)C(N)N + Cl,chlorination of a saturated carbon,-118,-115
CC(C)(C)COC(=O)C(N)O + C → CC(C)C + CCOC(=O)C(N)O,exchange of groups with methane,23,13
CC(C)(C)COC(=O)C(N)O + C → CC(C)(C)C + COC(=O)C(N)O,exchange of groups with methane,24,19
CC(C)(C)COC(=O)C(N)O + O → CC(C)(C)CO + NC(O)C(=O)O,hydrolysis of the C(=O)-O bond,19,13
CC(C)(C)COC(=O)C(N)O + ClCl → CC(C)(C)COC(=O)C(N)(O)Cl + Cl,chlorination of a saturated carbon,-141,-138